A distorted molecule: calculated positions (Å), relaxed positions (Å), forces (eV/Å, ±0.009) and work on the way back, half of force times distance (eV); atoms in the order of the SMILES, hydrogens last

C[S@@](=O)C[C@H](O)C#N:

atom x y z x0 y0 z0 Fx Fy Fz work
C1 -2.20 -0.05 0.49 -2.35 0.16 0.37 -5.14 10.98 -4.20 1.79
S2 -0.77 -0.66 0.72 -0.77 -0.65 0.61 6.39 2.72 2.29 -0.11
O3 -0.71 -1.67 -0.26 -0.68 -1.73 -0.41 1.19 -5.12 -3.73 0.45
C4 0.25 0.73 -0.16 0.24 0.71 -0.04 3.69 -1.87 7.77 0.47
C5 1.69 0.20 -0.61 1.64 0.20 -0.39 -4.61 0.40 8.22 1.02
O6 1.60 -0.58 -1.59 1.64 -0.68 -1.48 -2.11 -6.95 -2.24 0.18
C7 2.21 -0.40 0.87 2.28 -0.39 0.81 1.73 -1.94 0.80 0.03
N8 2.71 -0.96 1.80 2.75 -0.84 1.77 -1.79 2.01 -2.95 0.13
H9 -2.98 -0.66 0.61 -3.11 -0.55 0.69 -2.86 -2.18 1.27 0.12
H10 -2.32 1.15 0.93 -2.39 1.06 0.99 0.18 -3.72 -0.26 0.15
H11 -2.50 0.43 -0.74 -2.47 0.39 -0.68 1.44 -1.88 2.99 0.15
H12 -0.29 1.15 -0.80 -0.23 1.08 -0.96 -4.26 2.28 -6.05 0.28
H13 0.27 1.59 0.61 0.27 1.50 0.71 0.77 -1.28 -0.49 0.03
H14 2.23 1.02 -0.62 2.25 1.06 -0.67 3.29 3.89 -1.27 0.14
H15 0.91 -1.38 -1.17 0.93 -1.32 -1.32 2.11 2.67 -2.17 0.26

Sum of the work: 5.09 eV. Energy above the relaxed shape: 5.27 eV